# Computed bonds broken and formed (gas phase, 298.15 K, bond dissociation enthalpies in kcal/mol, machine-learned potential, ±0.5 kcal/mol)

NCC(=O)C(=O)CC1CCC1 + Br → NCC(=O)Br + O=CCC1CCC1: ΔH 1.3 kcal/mol
  broken: C-C in NCC(=O)C(=O)CC1CCC1 72.8, Br-H in Br 87.2
  formed: C-Br in NCC(=O)Br 69.7, C-H in O=CCC1CCC1 89.0